Effects of one substituent, computed (gas phase, 298.15 K, ±0.7 kcal/mol):

Deprotonation enthalpy

substituent: molecule; product; deprotonation enthalpy (kcal/mol)
nitro: COC(N)C(=O)OC[N+](=O)[O-]; COC(N)C(=O)O[CH-][N+](=O)[O-]; 349.1
formyl: COC(N)C(=O)OCC=O; COC(N)C(=O)O[CH-]C=O; 354.1
acetyl: COC(N)C(=O)OCC(C)=O; COC(N)C(=O)O[CH-]C(C)=O; 355.8
carboxy: COC(N)C(=O)OCC(=O)O; COC(N)C(=O)O[CH-]C(=O)O; 358.9
cyano: COC(N)C(=O)OCC#N; COC(N)C(=O)O[CH-]C#N; 360.0
methylsulfonyl: COC(N)C(=O)OCS(C)(=O)=O; COC(N)C(=O)O[CH-]S(C)(=O)=O; 360.0
methoxycarbonyl: COC(=O)COC(=O)C(N)OC; COC(=O)[CH-]OC(=O)C(N)OC; 362.2
carbamoyl: COC(N)C(=O)OCC(N)=O; COC(N)C(=O)O[CH-]C(N)=O; 368.2

Hydration of the carbonyl group with O

substituent: molecule; product; reaction enthalpy (kcal/mol)
nitro: O=C1C=CCC([N+](=O)[O-])C1; O=[N+]([O-])C1CC=CC(O)(O)C1; -3.3
trifluoromethyl: O=C1C=CCC(C(F)(F)F)C1; OC1(O)C=CCC(C(F)(F)F)C1; -3.1
4-nitrophenyl: O=C1C=CCC(c2ccc([N+](=O)[O-])cc2)C1; O=[N+]([O-])c1ccc(C2CC=CC(O)(O)C2)cc1; -2.8
bromo: O=C1C=CCC(Br)C1; OC1(O)C=CCC(Br)C1; -2.7
amino: NC1CC=CC(=O)C1; NC1CC=CC(O)(O)C1; -2.4
2-furyl: O=C1C=CCC(c2ccco2)C1; OC1(O)C=CCC(c2ccco2)C1; -2.2
4-methoxyphenyl: COc1ccc(C2CC=CC(=O)C2)cc1; COc1ccc(C2CC=CC(O)(O)C2)cc1; -2.1
allyl: C=CCC1CC=CC(=O)C1; C=CCC1CC=CC(O)(O)C1; -1.9

Hydrolysis of the C(=O)-O bond with O

formyl: O=CCOC(=O)C(O)C(=O)O; O=C(O)C(O)C(=O)O + O=CCO; -2.3
acetyl: CC(=O)COC(=O)C(O)C(=O)O; CC(=O)CO + O=C(O)C(O)C(=O)O; -1.5
acetamido: CC(=O)NCOC(=O)C(O)C(=O)O; CC(=O)NCO + O=C(O)C(O)C(=O)O; -0.4
ethynyl: C#CCOC(=O)C(O)C(=O)O; C#CCO + O=C(O)C(O)C(=O)O; 0.4
vinyl: C=CCOC(=O)C(O)C(=O)O; C=CCO + O=C(O)C(O)C(=O)O; 2.2
carbamoyl: NC(=O)COC(=O)C(O)C(=O)O; NC(=O)CO + O=C(O)C(O)C(=O)O; 2.6
cyclopropyl: O=C(O)C(O)C(=O)OCC1CC1; O=C(O)C(O)C(=O)O + OCC1CC1; 2.9
ethyl: CCCOC(=O)C(O)C(=O)O; CCCO + O=C(O)C(O)C(=O)O; 3.9